Conformers of C#C/C(CCC#N)=N\O (computed, isolated molecules, atoms numbered as in the SMILES, hydrogens last, machine-learned potential, ±0.1 kcal/mol)

conformer: shape, relative energy (kcal/mol)
1: C2-C3-C4-C5 -64°; C3-C4-C5-C6 177°; C3-N8-O9-H15 -179°, 0.00
2: C2-C3-C4-C5 60°; C3-C4-C5-C6 63°; C3-N8-O9-H15 -178°, 0.36
3: C2-C3-C4-C5 74°; C3-C4-C5-C6 -71°; C3-N8-O9-H15 179°, 1.31